## Geometry, calculated (gas phase, Å, at the energy minimum)

12
C3HN3O5
C -0.602 0.147 0.242
C -0.019 -1.066 0.131
N -0.510 -2.376 0.491
N 1.485 0.318 -0.672
O -1.633 -2.397 0.970
O 1.319 2.975 -0.918
O 0.225 -3.323 0.288
O 1.204 -1.003 -0.400
N 0.359 2.414 -0.432
O -0.677 2.931 -0.037
C 0.416 0.967 -0.289
H -1.568 0.412 0.626
SMILES: O=[N+]([O-])c1cc([N+](=O)[O-])on1